One bond to hydrogen stretched or pressed: computed positions (Å) and forces (eV/Å, ±0.009); atoms in the order of the SMILES, hydrogens last

molecule,bond,relaxed length (Å),length (Å),"force on H, away from its neighbour (eV/Å)",energy above the relaxed shape (eV)
N#Cc1ccc(/C=C(\O)CC=O)cc1,C7–H17,1.082,1.406,-4.731,1.035
C=CO[C@H](/C=C\S(C)(=O)=O)[C@@H]1CO1,C11–H23,1.085,1.302,-4.027,0.537
FC[C@H]1CCC=C1c1ccncc1,C2–H15,1.092,1.200,-2.595,0.157
C=C(C)CC(=O)O[C@H](C)CCC,C10–H25,1.093,1.312,-3.837,0.516

**N#Cc1ccc(/C=C(\O)CC=O)cc1**

atom,x (Å),y (Å),z (Å),Fx (eV/Å),Fy (eV/Å),Fz (eV/Å)
N1,1.083,5.645,-1.726,-0.006,-0.022,0.009
C2,0.961,4.537,-1.408,0.014,0.043,-0.012
C3,0.816,3.167,-1.016,-0.074,-0.010,-0.007
C4,1.942,2.404,-0.704,0.025,-0.026,0.011
C5,1.788,1.080,-0.332,0.016,0.101,-0.029
C6,0.523,0.481,-0.257,0.403,-0.186,0.058
C7,0.462,-0.921,0.144,3.502,-1.719,0.526
C8,-0.620,-1.692,0.356,0.386,-0.322,0.097
O9,-1.885,-1.241,0.180,0.018,0.118,-0.074
C10,-0.482,-3.142,0.727,-0.048,-0.059,0.035
C11,-1.411,-3.605,1.821,-0.013,0.041,-0.022
O12,-2.508,-3.126,2.017,0.009,-0.003,-0.002
C13,-0.599,1.261,-0.576,-0.052,-0.012,-0.002
C14,-0.453,2.588,-0.950,0.050,-0.017,0.014
H15,2.924,2.851,-0.756,-0.002,-0.003,0.000
H16,2.665,0.494,-0.093,-0.022,-0.021,0.003
H17,1.704,-1.553,0.330,-4.181,2.121,-0.636
H18,-2.472,-1.793,0.719,-0.004,-0.032,0.046
H19,-0.729,-3.767,-0.141,0.000,-0.001,-0.012
H20,0.545,-3.374,0.999,-0.008,0.024,-0.003
H21,-1.063,-4.447,2.437,0.001,-0.010,0.000
H22,-1.583,0.827,-0.532,-0.013,-0.005,-0.001
H23,-1.322,3.181,-1.195,-0.002,-0.002,0.000

**C=CO[C@H](/C=C\S(C)(=O)=O)[C@@H]1CO1**

atom,x (Å),y (Å),z (Å),Fx (eV/Å),Fy (eV/Å),Fz (eV/Å)
C1,3.031,-0.550,0.107,0.039,0.021,0.014
C2,2.844,0.349,1.072,0.006,-0.039,-0.021
O3,1.664,0.870,1.511,-0.030,-0.020,-0.015
C4,0.497,0.452,0.817,0.039,0.311,0.035
C5,0.400,1.177,-0.497,0.005,0.006,0.008
C6,-0.104,0.749,-1.655,-0.011,-0.005,-0.017
S7,-0.671,-0.881,-2.019,-0.015,0.017,0.040
C8,-2.413,-0.784,-1.778,-0.005,-0.003,0.009
O9,-0.418,-1.085,-3.414,0.011,-0.007,-0.047
O10,-0.140,-1.805,-1.057,0.009,-0.002,0.012
C11,-0.654,0.856,1.704,-0.230,3.390,1.090
C12,-1.358,-0.144,2.498,0.003,0.124,0.119
O13,-1.927,0.375,1.285,0.205,0.123,-0.003
H14,4.044,-0.856,-0.101,-0.021,-0.003,0.000
H15,2.236,-0.995,-0.470,-0.009,-0.006,-0.004
H16,3.662,0.769,1.638,0.005,0.006,0.003
H17,0.485,-0.626,0.680,-0.032,-0.042,0.023
H18,0.754,2.203,-0.457,-0.008,-0.014,0.010
H19,-0.156,1.399,-2.518,0.009,-0.005,0.004
H20,-2.605,-0.534,-0.737,0.003,-0.002,-0.013
H21,-2.799,-1.770,-2.028,0.003,0.009,0.000
H22,-2.817,-0.036,-2.455,-0.003,-0.001,0.004
H23,-0.640,2.095,2.104,0.013,-3.829,-1.249
H24,-1.873,0.156,3.401,0.004,-0.006,-0.005
H25,-1.037,-1.175,2.439,0.013,-0.022,0.005

**FC[C@H]1CCC=C1c1ccncc1**

atom,x (Å),y (Å),z (Å),Fx (eV/Å),Fy (eV/Å),Fz (eV/Å)
F1,-1.894,-2.804,0.845,0.008,0.147,-0.074
C2,-1.576,-1.507,0.458,-1.589,0.523,-1.574
C3,-0.178,-1.470,-0.124,-0.100,0.034,-0.125
C4,-0.087,-2.200,-1.474,0.002,-0.014,-0.006
C5,-0.282,-1.108,-2.540,0.002,0.012,0.002
C6,0.098,0.146,-1.809,0.016,-0.006,0.010
C7,0.174,-0.039,-0.482,0.005,0.014,0.003
C8,0.481,0.984,0.527,-0.001,-0.013,-0.002
C9,0.881,0.636,1.818,-0.014,-0.006,-0.015
C10,1.170,1.637,2.738,0.013,-0.001,0.036
N11,1.086,2.941,2.474,-0.001,0.014,-0.009
C12,0.696,3.272,1.238,0.002,-0.049,0.002
C13,0.387,2.351,0.249,-0.001,-0.002,0.019
H14,-1.662,-0.871,1.339,-0.084,0.029,-0.048
H15,-2.385,-1.163,-0.359,1.755,-0.715,1.773
H16,0.504,-1.901,0.609,-0.003,-0.013,0.028
H17,0.906,-2.635,-1.580,0.012,0.009,0.000
H18,-0.811,-3.009,-1.547,-0.005,-0.002,0.005
H19,-1.319,-1.047,-2.882,-0.009,-0.003,0.001
H20,0.327,-1.278,-3.427,0.006,-0.008,0.003
H21,0.276,1.088,-2.310,-0.006,-0.003,0.003
H22,0.975,-0.399,2.113,-0.003,0.011,0.002
H23,1.484,1.374,3.740,-0.005,0.004,-0.017
H24,0.620,4.331,1.033,0.004,0.031,-0.004
H25,0.058,2.697,-0.720,-0.003,0.005,-0.012

**C=C(C)CC(=O)O[C@H](C)CCC**

atom,x (Å),y (Å),z (Å),Fx (eV/Å),Fy (eV/Å),Fz (eV/Å)
C1,-1.389,2.555,1.272,-0.008,0.000,-0.018
C2,-1.962,1.573,0.575,0.004,-0.013,0.001
C3,-2.446,1.751,-0.832,0.012,0.012,0.021
C4,-2.150,0.200,1.175,0.010,0.000,0.024
C5,-1.320,-0.814,0.425,0.009,-0.005,-0.004
O6,-1.734,-1.529,-0.454,0.013,0.005,0.006
O7,-0.044,-0.776,0.833,-0.033,-0.009,-0.031
C8,0.895,-1.609,0.112,0.119,0.030,0.321
C9,0.968,-2.964,0.778,-0.026,-0.028,0.008
C10,2.216,-0.865,0.123,1.014,0.199,3.022
C11,2.142,0.541,-0.465,0.072,0.044,0.204
C12,1.663,0.571,-1.911,-0.017,-0.085,0.019
H13,-1.044,2.400,2.284,0.004,0.001,0.006
H14,-1.255,3.538,0.840,0.002,-0.004,0.005
H15,-2.253,2.761,-1.186,0.000,0.008,-0.005
H16,-3.517,1.556,-0.896,-0.012,-0.006,-0.005
H17,-1.959,1.045,-1.506,-0.003,-0.005,-0.006
H18,-1.852,0.206,2.222,-0.008,0.002,-0.021
H19,-3.191,-0.111,1.089,-0.004,0.004,-0.001
H20,0.520,-1.720,-0.904,0.033,0.024,-0.041
H21,-0.005,-3.453,0.754,0.006,0.002,-0.011
H22,1.684,-3.598,0.257,0.000,0.008,0.003
H23,1.288,-2.858,1.815,-0.002,0.015,-0.030
H24,2.935,-1.465,-0.440,0.080,-0.001,0.177
H25,2.651,-0.805,1.359,-1.269,-0.209,-3.615
H26,1.480,1.151,0.151,0.002,-0.002,-0.007
H27,3.133,0.992,-0.403,-0.006,-0.006,-0.003
H28,1.716,1.579,-2.318,0.011,0.018,0.010
H29,2.275,-0.077,-2.540,0.001,0.000,-0.018
H30,0.628,0.238,-1.998,-0.004,-0.001,-0.009